## Computed bond dissociation enthalpy by substituent (gas phase, 298.15 K, machine-learned potential, ±2 kJ/mol)

substituent	molecule	product	bond dissociation enthalpy (kJ/mol)
bromo	C=C(C)CC(C)OC(=O)CBr	C=C(C)CC(C)[O] + O=[C]CBr	415
propargyl	C#CCCC(=O)OC(C)CC(=C)C	C#CCC[C]=O + C=C(C)CC(C)[O]	424
H	C=C(C)CC(C)OC(C)=O	C=C(C)CC(C)[O] + C[C]=O	425
cyclobutyl	C=C(C)CC(C)OC(=O)CC1CCC1	C=C(C)CC(C)[O] + O=[C]CC1CCC1	425
fluoromethyl	C=C(C)CC(C)OC(=O)CCF	C=C(C)CC(C)[O] + O=[C]CCF	426
4-cyanophenyl	C=C(C)CC(C)OC(=O)Cc1ccc(C#N)cc1	C=C(C)CC(C)[O] + N#Cc1ccc(C[C]=O)cc1	429
4-chlorophenyl	C=C(C)CC(C)OC(=O)Cc1ccc(Cl)cc1	C=C(C)CC(C)[O] + O=[C]Cc1ccc(Cl)cc1	432
difluoromethyl	C=C(C)CC(C)OC(=O)CC(F)F	C=C(C)CC(C)[O] + O=[C]CC(F)F	432

substituent	molecule	product	bond dissociation enthalpy (kJ/mol)
cyanomethyl	C=C(C)C(CO)CCC#N	C=C(C)C(C[O])CCC#N + [H]	440
ethyl	C=C(C)C(CO)CCC	C=C(C)C(C[O])CCC + [H]	443
hydroxymethyl	C=C(C)C(CO)CCO	C=C(C)C(C[O])CCO + [H]	443
methoxymethyl	C=C(C)C(CO)CCOC	C=C(C)C(C[O])CCOC + [H]	444
H	C=C(C)C(C)CO	C=C(C)C(C)C[O] + [H]	445
trimethylsilyl	C=C(C)C(CO)C[Si](C)(C)C	C=C(C)C(C[O])C[Si](C)(C)C + [H]	446

substituent	molecule	product	bond dissociation enthalpy (kJ/mol)
methylthio	CSC(O)C(=O)OCC1CC1	CSC(O)C([O])=O + [CH2]C1CC1	356
methoxycarbonyl	COC(=O)C(O)C(=O)OCC1CC1	COC(=O)C(O)C([O])=O + [CH2]C1CC1	371
acetamido	CC(=O)NC(O)C(=O)OCC1CC1	CC(=O)NC(O)C([O])=O + [CH2]C1CC1	374
acetoxy	CC(=O)OC(O)C(=O)OCC1CC1	CC(=O)OC(O)C([O])=O + [CH2]C1CC1	375
vinyl	C=CC(O)C(=O)OCC1CC1	C=CC(O)C([O])=O + [CH2]C1CC1	379
hydroxymethyl	O=C(OCC1CC1)C(O)CO	[O]C(=O)C(O)CO + [CH2]C1CC1	381
trifluoromethyl	O=C(OCC1CC1)C(O)C(F)(F)F	[O]C(=O)C(O)C(F)(F)F + [CH2]C1CC1	386
methylsulfonyl	CS(=O)(=O)C(O)C(=O)OCC1CC1	CS(=O)(=O)C(O)C([O])=O + [CH2]C1CC1	390